Relaxed molecules: calculated positions (Å); atoms in the order of the SMILES, hydrogens last

atom	x (Å)	y (Å)	z (Å)
C1	-0.34	3.33	-1.65
C2	0.04	2.15	-1.13
C3	-0.53	0.89	-1.56
C4	-0.28	-0.38	-1.17
N5	0.69	-0.91	-0.35
C6	1.73	-0.09	0.24
C7	0.39	-2.13	0.36
C8	-0.22	-1.91	1.74
C9	-1.35	-0.92	1.84
O10	0.21	-2.51	2.70
H11	0.08	4.26	-1.29
H12	-1.09	3.39	-2.43
H13	0.78	2.16	-0.35
H14	-1.31	0.97	-2.31
H15	-0.91	-1.15	-1.60
H16	2.50	-0.75	0.63
H17	1.37	0.54	1.06
H18	2.17	0.54	-0.53
H19	1.30	-2.72	0.50
H20	-0.32	-2.72	-0.24
H21	-1.03	0.07	1.51
H22	-2.16	-1.22	1.17
H23	-1.71	-0.88	2.86

Bonds of each atom but hydrogen, with their lengths:
C1: C2 1.34, H11 1.08, H12 1.08
C2: C1 1.34, C3 1.45, H13 1.08
C3: C2 1.45, C4 1.35, H14 1.09
C4: C3 1.35, N5 1.38, H15 1.08
N5: C4 1.38, C6 1.45, C7 1.44
C6: N5 1.45, H16 1.09, H17 1.09, H18 1.09
C7: N5 1.44, C8 1.52, H19 1.09, H20 1.10
C8: C7 1.52, C9 1.51, O10 1.21
C9: C8 1.51, H21 1.09, H22 1.09, H23 1.08
O10: C8 1.21

Double bonds: C1=C2, C3=C4, C8=O10

C3=C4 Z: C2 and N5 on the same side

SMILES: C=C/C=C\N(C)CC(C)=O


atom	x (Å)	y (Å)	z (Å)
N1	2.59	-2.21	-0.07
C2	1.95	-1.59	0.98
C3	0.83	-0.86	0.88
C4	0.14	-0.62	-0.43
O5	1.07	-0.21	-1.46
C6	-0.98	0.37	-0.33
C7	-1.11	1.43	0.54
C8	-2.27	2.21	0.28
C9	-2.99	1.74	-0.78
S10	-2.27	0.35	-1.46
H11	2.43	-1.79	-0.97
H12	3.55	-2.46	0.09
H13	2.38	-1.78	1.96
H14	0.37	-0.49	1.79
H15	-0.25	-1.56	-0.83
H16	1.43	0.64	-1.18
H17	-0.41	1.63	1.33
H18	-2.56	3.08	0.85
H19	-3.91	2.13	-1.19

Bonds of each atom but hydrogen, with their lengths:
N1: C2 1.38, H11 1.01, H12 1.00
C2: N1 1.38, C3 1.34, H13 1.09
C3: C2 1.34, C4 1.50, H14 1.08
C4: C3 1.50, O5 1.45, C6 1.50, H15 1.09
O5: C4 1.45, H16 0.96
C6: C4 1.50, C7 1.38, S10 1.72
C7: C6 1.38, C8 1.42, H17 1.07
C8: C7 1.42, C9 1.36, H18 1.08
C9: C8 1.36, S10 1.71, H19 1.08
S10: C6 1.72, C9 1.71

Double bond: C2=C3
Aromatic bonds: C6:C7, C6:S10, C7:C8, C8:C9, C9:S10

C4 [C@H]: H15, O5, C6 anticlockwise seen from C3
C2=C3 Z: N1 and C4 on the same side

SMILES: N/C=C\[C@H](O)c1cccs1